# Bonds broken and formed, computed (gas phase, 298.15 K, bond dissociation enthalpies in kJ/mol, machine-learned potential, ±3 kJ/mol)

CC(=O)Nc1cccc(C(=O)CC2CC2)c1 + F → FC1CC1 + CC(=O)Nc1cccc(C(C)=O)c1; broken C-C in CC(=O)Nc1cccc(C(=O)CC2CC2)c1 387.8, F-H in F 570.3; formed C-F in FC1CC1 501.2, C-H in CC(=O)Nc1cccc(C(C)=O)c1 404.2; ΔH 958.1 - 905.4 = 52.7 kJ/mol

CC(=O)Nc1cccc(C(=O)CC=O)c1 + ClCl → Cl + O=CCC(=O)c1cccc(NC(=O)CCl)c1; broken H-C in CC(=O)Nc1cccc(C(=O)CC=O)c1 409.8, Cl-Cl in ClCl 242.0; formed H-Cl in Cl 431.1, C-Cl in O=CCC(=O)c1cccc(NC(=O)CCl)c1 332.4; ΔH 651.8 - 763.5 = -111.7 kJ/mol

CC(=O)Nc1cccc(C(=O)CF)c1 + Br → O=C(Br)CF + CC(=O)Nc1ccccc1; broken C-C in CC(=O)Nc1cccc(C(=O)CF)c1 409.9, Br-H in Br 364.7; formed C-Br in O=C(Br)CF 287.8, C-H in CC(=O)Nc1ccccc1 470.9; ΔH 774.6 - 758.7 = 15.9 kJ/mol